Isomers of C13H11NO (computed, gas phase, 298.15 K, ±1 kJ/mol)

isomer: ΔH relative to the lowest isomer listed (kJ/mol)
C(=C\c1ccccc1)/C=N/c1ccco1: 0.0
C(=C/c1ccccc1)/C=N/c1ccco1: 12.8
C(/C=C/c1ccccc1)=N/c1ccco1: 15.7
C(=C/c1ccccc1)/C=N\c1ccco1: 30.1